**Computed interaction energies of S/C=C/Br and CF, S···F (gas phase, molecules kept rigid in the shapes that they have in contact, zero with the same shapes far apart, machine-learned potential, ±0.004 eV)**

{"distance_angstrom": 3.01, "interaction_energy_ev": -0.074}
{"distance_angstrom": 3.21, "interaction_energy_ev": -0.143}
{"distance_angstrom": 3.41, "interaction_energy_ev": -0.158}
{"distance_angstrom": 3.61, "interaction_energy_ev": -0.150}
{"distance_angstrom": 3.81, "interaction_energy_ev": -0.132}
{"distance_angstrom": 4.11, "interaction_energy_ev": -0.103}
{"distance_angstrom": 4.41, "interaction_energy_ev": -0.078}
{"distance_angstrom": 4.91, "interaction_energy_ev": -0.050}
{"distance_angstrom": 5.41, "interaction_energy_ev": -0.032}
{"distance_angstrom": 6.41, "interaction_energy_ev": -0.015}
{"distance_angstrom": 7.41, "interaction_energy_ev": -0.008}
{"distance_angstrom": 9.41, "interaction_energy_ev": -0.003}